**Effects of one substituent (calculated, gas phase, 298.15 K, from a machine-learned potential, ±0.5 kcal/mol)**

Bond dissociation enthalpy

substituent: molecule, product, bond dissociation enthalpy (kcal/mol)
propynyl: CC#CCC(N)(O)F, CC#C[CH]C(N)(O)F + [H], 91.6
chloro: NC(O)(F)CCl, NC(O)(F)[CH]Cl + [H], 100.0
cyanomethyl: N#CCCC(N)(O)F, N#CC[CH]C(N)(O)F + [H], 102.0
hydroxymethyl: NC(O)(F)CCO, NC(O)(F)[CH]CO + [H], 102.6
H: CC(N)(O)F, [CH2]C(N)(O)F + [H], 104.3

hydroxymethyl: O=C(CCl)Nc1cccc(CO)c1, O=C(CCl)Nc1[c]ccc(CO)c1 + [H], 113.7
trifluoromethyl: O=C(CCl)Nc1cccc(C(F)(F)F)c1, O=C(CCl)Nc1[c]ccc(C(F)(F)F)c1 + [H], 113.7
aminomethyl: NCc1cccc(NC(=O)CCl)c1, NCc1cc[c]c(NC(=O)CCl)c1 + [H], 113.8
nitro: O=C(CCl)Nc1cccc([N+](=O)[O-])c1, O=C(CCl)Nc1[c]ccc([N+](=O)[O-])c1 + [H], 113.9
acetoxy: CC(=O)Oc1cccc(NC(=O)CCl)c1, CC(=O)Oc1cc[c]c(NC(=O)CCl)c1 + [H], 114.0

Loss of water

substituent: molecule, product, reaction enthalpy (kcal/mol)
vinyl: C=CCCO, C=CC=C + O, 5.6
cyclobutyl: OCCC1CCC1 ((2-hydroxyethyl)cyclobutane), C=CC1CCC1 + O, 8.1
formyl: O=CCCO, C=CC=O + O, 8.5
carbamoyl: NC(=O)CCO, C=CC(N)=O + O, 11.2
methoxymethyl: COCCCO, C=CCOC + O, 11.3